Calculated reaction energies (gas phase, 298.15 K, ±3 kJ/mol):

reaction	type	heat of reaction (kJ/mol)	ΔG (kJ/mol)
CNc1nc(C#N)c[nH]1 + ClCl → CNc1nc(C#N)c(Cl)[nH]1 + Cl	chlorination of the aromatic ring	-104	-103
CNc1nc(C#N)c[nH]1 + C → C#N + CNc1nc(C)c[nH]1	exchange of groups with methane	34	31